# Acidities, calculated (gas phase, 298.15 K, from a machine-learned potential, ±2 kJ/mol)

## CC(=O)Nc1ccc2ccc(C(=O)O)cc2n1

| ion formed | atom | deprotonation enthalpy (kJ/mol) |
| --- | --- | --- |
| CC(=O)Nc1ccc2ccc(C(=O)[O-])cc2n1 | O | 1406.2 |
| CC(=O)[N-]c1ccc2ccc(C(=O)O)cc2n1 | N | 1435.7 |
| [CH2-]C(=O)Nc1ccc2ccc(C(=O)O)cc2n1 | C | 1493.5 |

## COc1cc(CO)n[nH]1

| ion formed | atom | deprotonation enthalpy (kJ/mol) |
| --- | --- | --- |
| COc1cc(CO)n[n-]1 | N | 1439.3 |
| COc1cc(C[O-])n[nH]1 | O | 1570.4 |

## CC(=O)Oc1cnc(C2CC2)nc1

| ion formed | atom | deprotonation enthalpy (kJ/mol) |
| --- | --- | --- |
| [CH2-]C(=O)Oc1cnc(C2CC2)nc1 | C | 1486.6 |

## CS(=O)(=O)C(O)Cc1ccc(C(F)(F)F)cc1

| ion formed | atom | deprotonation enthalpy (kJ/mol) |
| --- | --- | --- |
| CS(=O)(=O)C([O-])Cc1ccc(C(F)(F)F)cc1 | O | 1415.7 |
| [CH2-]S(=O)(=O)C(O)Cc1ccc(C(F)(F)F)cc1 | C | 1481.1 |
| CS(=O)(=O)[C-](O)Cc1ccc(C(F)(F)F)cc1 | C | 1513.7 |

## CSc1ccc(O)cc1

| ion formed | atom | deprotonation enthalpy (kJ/mol) |
| --- | --- | --- |
| CSc1ccc([O-])cc1 | O | 1431.6 |

## CC(C)(C)C(=O)Cc1ccc(Cl)cc1

| ion formed | atom | deprotonation enthalpy (kJ/mol) |
| --- | --- | --- |
| CC(C)(C)C(=O)[CH-]c1ccc(Cl)cc1 | C | 1436.9 |

## NC=C=CCCCO

| ion formed | atom | deprotonation enthalpy (kJ/mol) |
| --- | --- | --- |
| [NH-]C=C=CCCCO | N | 1499.7 |
| NC=C=CCCC[O-] | O | 1525.1 |

## OB(O)C(Br)CCCl

| ion formed | atom | deprotonation enthalpy (kJ/mol) |
| --- | --- | --- |
| [O-]B(O)C(Br)CCCl | O | 1441.2 |

## COc1ccc(C(C)O)cc1

| ion formed | atom | deprotonation enthalpy (kJ/mol) |
| --- | --- | --- |
| COc1ccc(C(C)[O-])cc1 | O | 1546.1 |

## C=CCC(=O)NC

| ion formed | atom | deprotonation enthalpy (kJ/mol) |
| --- | --- | --- |
| C=CCC(=O)[N-]C | N | 1498.1 |
| C=C[CH-]C(=O)NC | C | 1509.0 |

## O=CCC(O)CS

| ion formed | atom | deprotonation enthalpy (kJ/mol) |
| --- | --- | --- |
| O=CCC(O)C[S-] | S | 1415.3 |
| O=C[CH-]C(O)CS | C | 1454.0 |
| O=CCC([O-])CS | O | 1508.3 |